Effects of one substituent (calculated, isolated molecules, 298.15 K, from a machine-learned potential, ±0.02 eV)

**Bond dissociation enthalpy**

| substituent | molecule | product | bond dissociation enthalpy (eV) |
| --- | --- | --- | --- |
| amino | CP(C)NC(=O)NN | CP(C)NC(=O)[N]N + [H] | 3.411 |
| vinyl | C=CNC(=O)NP(C)C | C=C[N]C(=O)NP(C)C + [H] | 3.969 |
| fluoro | CP(C)NC(=O)NF | CP(C)NC(=O)[N]F + [H] | 4.047 |
| phenyl | CP(C)NC(=O)Nc1ccccc1 | CP(C)NC(=O)[N]c1ccccc1 + [H] | 4.049 |
| nitro | CP(C)NC(=O)N[N+](=O)[O-] | CP(C)NC(=O)[N][N+](=O)[O-] + [H] | 4.575 |
| H | CP(C)NC(N)=O | CP(C)NC([NH])=O + [H] | 4.735 |

| substituent | molecule | product | bond dissociation enthalpy (eV) |
| --- | --- | --- | --- |
| trimethylsilyl | CC(C[Si](C)(C)C)OC(=O)COC(F)(F)F | CC(C[Si](C)(C)C)OC(=O)[CH]OC(F)(F)F + [H] | 4.005 |
| H | CC(C)OC(=O)COC(F)(F)F | CC(C)OC(=O)[CH]OC(F)(F)F + [H] | 4.023 |
| mercapto | CC(CS)OC(=O)COC(F)(F)F | CC(CS)OC(=O)[CH]OC(F)(F)F + [H] | 4.024 |
| chloro | CC(CCl)OC(=O)COC(F)(F)F | CC(CCl)OC(=O)[CH]OC(F)(F)F + [H] | 4.025 |
| methoxy | COCC(C)OC(=O)COC(F)(F)F | COCC(C)OC(=O)[CH]OC(F)(F)F + [H] | 4.035 |
| 2-hydroxyethyl | CC(CCCO)OC(=O)COC(F)(F)F | CC(CCCO)OC(=O)[CH]OC(F)(F)F + [H] | 4.093 |

**Proton affinity**

| substituent | molecule | product | proton affinity (eV) |
| --- | --- | --- | --- |
| cyano | CCN1CCOC(C#N)C1 | CC[NH+]1CCOC(C#N)C1 | 9.577 |
| formyl | CCN1CCOC(C=O)C1 | CC[NH+]1CCOC(C=O)C1 | 9.713 |
| fluoro | CCN1CCOC(F)C1 | CC[NH+]1CCOC(F)C1 | 9.773 |
| bromo | CCN1CCOC(Br)C1 | CC[NH+]1CCOC(Br)C1 | 9.812 |
| carbamoyl | CCN1CCOC(C(N)=O)C1 | CC[NH+]1CCOC(C(N)=O)C1 | 9.881 |
| H | CCN1CCOCC1 | CC[NH+]1CCOCC1 | 9.882 |
| vinyl | C=CC1CN(CC)CCO1 | C=CC1C[NH+](CC)CCO1 | 9.916 |
| carboxy | CCN1CCOC(C(=O)O)C1 | CC[NH+]1CCOC(C(=O)O)C1 | 9.936 |
| ethynyl | C#CC1CN(CC)CCO1 | C#CC1C[NH+](CC)CCO1 | 9.937 |
| phenyl | CCN1CCOC(c2ccccc2)C1 | CC[NH+]1CCOC(c2ccccc2)C1 | 9.958 |
| cyclopropyl | CCN1CCOC(C2CC2)C1 | CC[NH+]1CCOC(C2CC2)C1 | 9.964 |
| ethyl | CCC1CN(CC)CCO1 | CCC1C[NH+](CC)CCO1 | 9.973 |
| hydroxy | CCN1CCOC(O)C1 | CC[NH+]1CCOC(O)C1 | 9.987 |
| acetoxy | CCN1CCOC(OC(C)=O)C1 | CC[NH+]1CCOC(OC(C)=O)C1 | 10.010 |
| methylthio | CCN1CCOC(SC)C1 | CC[NH+]1CCOC(SC)C1 | 10.011 |
| benzyl | CCN1CCOC(Cc2ccccc2)C1 | CC[NH+]1CCOC(Cc2ccccc2)C1 | 10.029 |
| methylsulfonyl | CCN1CCOC(S(C)(=O)=O)C1 | CC[NH+]1CCOC(S(C)(=O)=O)C1 | 10.035 |
| hydroxymethyl | CCN1CCOC(CO)C1 | CC[NH+]1CCOC(CO)C1 | 10.114 |
| methoxy | CCN1CCOC(OC)C1 | CC[NH+]1CCOC(OC)C1 | 10.115 |
| acetamido | CCN1CCOC(NC(C)=O)C1 | CC[NH+]1CCOC(NC(C)=O)C1 | 10.361 |